Distorted molecules: calculated positions (bohr) and forces (hartree/bohr, ±0.00018); atoms in the order of the SMILES, hydrogens last

**C=C(C)/C=C/[C@H]1C[C@@H]1c1ccncc1**

Energy above the relaxed shape: 0.0276 hartree

atom x y z Fx Fy Fz
C1 -8.122 -2.380 3.161 -0.0498 -0.0241 -0.0409
C2 -5.856 -1.568 3.627 0.0580 0.0046 -0.0029
C3 -5.142 -0.395 6.058 -0.0176 -0.0102 0.0102
C4 -3.792 -1.901 1.741 -0.0626 -0.0218 -0.0351
C5 -1.430 -1.212 1.948 0.0258 0.0130 -0.0065
C6 0.491 -1.348 -0.090 0.0294 -0.0433 0.0389
C7 -0.057 -1.691 -2.782 -0.0598 -0.0110 -0.0185
C8 0.955 0.741 -1.834 0.0157 0.0136 -0.0161
C9 3.472 1.579 -2.588 0.0426 -0.0472 -0.0012
C10 4.118 4.035 -2.956 -0.0360 0.0449 0.0073
C11 6.511 4.794 -3.575 0.0608 -0.0087 -0.0100
N12 8.552 3.149 -3.857 -0.0485 0.0222 0.0045
C13 7.882 0.721 -3.537 0.0205 0.0111 -0.0060
C14 5.535 -0.164 -2.946 -0.0380 0.0240 0.0090
H15 -8.652 -3.208 1.286 0.0093 0.0068 0.0192
H16 -9.675 -2.235 4.447 -0.0030 0.0030 0.0087
H17 -6.790 -0.336 7.302 0.0053 0.0023 0.0004
H18 -4.420 1.443 5.774 0.0054 0.0242 -0.0027
H19 -3.653 -1.435 6.952 0.0079 -0.0091 0.0076
H20 -4.519 -2.783 -0.117 0.0156 0.0140 0.0297
H21 -0.774 -0.367 3.671 0.0029 0.0031 0.0075
H22 2.238 -2.338 0.567 -0.0134 0.0106 -0.0061
H23 1.067 -2.875 -3.964 0.0092 -0.0042 -0.0014
H24 -2.144 -1.754 -3.310 0.0321 0.0040 0.0059
H25 -0.359 2.191 -1.678 -0.0222 0.0259 0.0001
H26 2.619 5.491 -2.643 0.0160 -0.0110 -0.0058
H27 7.054 6.782 -3.860 -0.0092 -0.0108 0.0031
H28 9.422 -0.561 -3.804 0.0053 -0.0096 0.0007
H29 5.259 -2.126 -2.663 -0.0018 -0.0162 0.0004

**C/C(=C/c1cccs1)c1ccc([N+](=O)[O-])cc1**

Energy above the relaxed shape: 0.1200 hartree

atom x y z Fx Fy Fz
C1 0.105 -3.823 -4.697 -0.1030 0.0885 0.0106
C2 -0.821 -2.229 -2.322 0.0793 -0.0064 -0.0325
C3 -3.108 -2.457 -1.349 0.0161 0.0185 0.0020
C4 -4.102 -1.078 0.752 -0.0108 -0.0259 0.0026
C5 -6.391 -1.628 1.779 0.0058 0.0339 0.0149
C6 -6.811 -0.043 3.956 -0.1881 -0.1224 -0.0179
C7 -5.057 1.369 4.561 0.1240 0.1133 0.0831
S8 -2.541 0.920 2.640 0.0417 0.0312 -0.0021
C9 1.438 -0.494 -1.428 -0.1093 0.0027 -0.0554
C10 1.445 2.006 -2.376 0.0793 -0.0430 0.0755
C11 3.380 3.457 -1.298 -0.0724 0.0969 -0.0877
C12 5.006 2.659 0.415 0.0401 -0.0507 0.0579
N13 6.922 4.211 1.521 -0.0473 0.1389 -0.1008
O14 8.313 3.408 2.971 0.0644 -0.0357 0.0699
O15 6.987 6.609 0.638 -0.0011 -0.0764 0.0314
C16 4.991 0.222 1.393 -0.0847 -0.0255 -0.0684
C17 2.963 -1.401 0.312 0.0908 0.0408 0.0535
H18 1.577 -4.914 -4.365 0.0691 -0.0495 0.0139
H19 0.337 -2.419 -6.188 0.0146 -0.0023 -0.0007
H20 -1.580 -4.760 -5.286 -0.0062 -0.0219 -0.0056
H21 -4.360 -3.714 -2.240 -0.0166 -0.0163 -0.0088
H22 -7.657 -2.895 0.941 -0.0184 -0.0154 -0.0065
H23 -8.695 -0.308 5.063 0.0372 0.0105 -0.0200
H24 -4.802 2.631 6.309 -0.0071 -0.0217 -0.0343
H25 0.135 2.639 -3.598 -0.0398 0.0234 -0.0398
H26 3.282 5.589 -1.984 0.0148 -0.0477 0.0222
H27 6.201 -0.605 2.655 0.0306 -0.0077 0.0306
H28 2.804 -3.257 0.928 -0.0030 -0.0301 0.0122